Computed acidities (isolated molecules, 298.15 K, machine-learned potential, ±0.5 kcal/mol)

**Cc1ncccc1CO**

ion formed: atom | deprotonation enthalpy (kcal/mol)
Cc1ncccc1C[O-]: O | 364.4

**Cc1ncccc1S**

Cc1ncccc1[S-]: S | 334.2